# Conformers (computed, isolated molecules, atoms numbered as in the SMILES, hydrogens last, ±0.1 kcal/mol)

## CCC/C=C/C(=O)CC(C)(C)C

| conformer | shape | energy above the lowest (kcal/mol) |
| --- | --- | --- |
| 1 | C1-C2-C3-C4 178°; C2-C3-C4-C5 115°; C4-C5-C6-O7 -179°; C5-C6-C8-C9 100°; C6-C8-C9-C10 -59° | 0.00 |
| 2 | C1-C2-C3-C4 179°; C2-C3-C4-C5 118°; C4-C5-C6-O7 180°; C5-C6-C8-C9 180°; C6-C8-C9-C10 -180° | 0.11 |
| 3 | C1-C2-C3-C4 -179°; C2-C3-C4-C5 -118°; C4-C5-C6-O7 0°; C5-C6-C8-C9 180°; C6-C8-C9-C10 -61° | 0.12 |
| 4 | C1-C2-C3-C4 -65°; C2-C3-C4-C5 119°; C4-C5-C6-O7 0°; C5-C6-C8-C9 178°; C6-C8-C9-C10 62° | 0.13 |
| 5 | C1-C2-C3-C4 64°; C2-C3-C4-C5 -119°; C4-C5-C6-O7 -180°; C5-C6-C8-C9 179°; C6-C8-C9-C10 62° | 0.16 |

## CCC/C=C/C(=O)CC(C)=O

| conformer | shape | energy above the lowest (kcal/mol) |
| --- | --- | --- |
| 1 | C1-C2-C3-C4 -62°; C2-C3-C4-C5 122°; C4-C5-C6-O7 174°; C5-C6-C8-C9 80°; C6-C8-C9-C10 77° | 0.00 |
| 2 | C1-C2-C3-C4 178°; C2-C3-C4-C5 116°; C4-C5-C6-O7 172°; C5-C6-C8-C9 81°; C6-C8-C9-C10 76° | 0.15 |

## CCC/C=C\C(=O)CC(C)=O

| conformer | shape | energy above the lowest (kcal/mol) |
| --- | --- | --- |
| 1 | C1-C2-C3-C4 68°; C2-C3-C4-C5 -108°; C4-C5-C6-O7 13°; C5-C6-C8-C9 -78°; C6-C8-C9-C10 -83° | 0.00 |
| 2 | C1-C2-C3-C4 180°; C2-C3-C4-C5 -86°; C4-C5-C6-O7 7°; C5-C6-C8-C9 73°; C6-C8-C9-C10 80° | 0.07 |
| 3 | C1-C2-C3-C4 -177°; C2-C3-C4-C5 -129°; C4-C5-C6-O7 -19°; C5-C6-C8-C9 80°; C6-C8-C9-C10 84° | 0.31 |
| 4 | C1-C2-C3-C4 60°; C2-C3-C4-C5 91°; C4-C5-C6-O7 -17°; C5-C6-C8-C9 81°; C6-C8-C9-C10 85° | 0.35 |

## CCC/C=C/C(=O)CC(F)(F)F

| conformer | shape | energy above the lowest (kcal/mol) |
| --- | --- | --- |
| 1 | C1-C2-C3-C4 -64°; C2-C3-C4-C5 120°; C4-C5-C6-O7 -179°; C5-C6-C8-C9 88°; C6-C8-C9-F10 -64° | 0.00 |
| 2 | C1-C2-C3-C4 179°; C2-C3-C4-C5 117°; C4-C5-C6-O7 -180°; C5-C6-C8-C9 88°; C6-C8-C9-F10 -65° | 0.15 |

## CCC/C=C\C(=O)CC(F)(F)F

| conformer | shape | energy above the lowest (kcal/mol) |
| --- | --- | --- |
| 1 | C1-C2-C3-C4 -180°; C2-C3-C4-C5 89°; C4-C5-C6-O7 -13°; C5-C6-C8-C9 78°; C6-C8-C9-F10 57° | 0.00 |
| 2 | C1-C2-C3-C4 -67°; C2-C3-C4-C5 110°; C4-C5-C6-O7 -17°; C5-C6-C8-C9 -70°; C6-C8-C9-F10 67° | 0.28 |
| 3 | C1-C2-C3-C4 -67°; C2-C3-C4-C5 108°; C4-C5-C6-O7 -10°; C5-C6-C8-C9 77°; C6-C8-C9-F10 175° | 0.30 |
| 4 | C1-C2-C3-C4 -67°; C2-C3-C4-C5 121°; C4-C5-C6-O7 24°; C5-C6-C8-C9 71°; C6-C8-C9-F10 -67° | 0.32 |
| 5 | C1-C2-C3-C4 61°; C2-C3-C4-C5 88°; C4-C5-C6-O7 -12°; C5-C6-C8-C9 82°; C6-C8-C9-F10 -63° | 0.59 |

## CCC/C=C\C(=O)CCC

| conformer | shape | energy above the lowest (kcal/mol) |
| --- | --- | --- |
| 1 | C1-C2-C3-C4 -179°; C2-C3-C4-C5 -90°; C4-C5-C6-O7 16°; C5-C6-C8-C9 180°; C6-C8-C9-C10 -180° | 0.00 |
| 2 | C1-C2-C3-C4 178°; C2-C3-C4-C5 92°; C4-C5-C6-O7 -18°; C5-C6-C8-C9 169°; C6-C8-C9-C10 -72° | 0.06 |
| 3 | C1-C2-C3-C4 -67°; C2-C3-C4-C5 108°; C4-C5-C6-O7 -11°; C5-C6-C8-C9 -179°; C6-C8-C9-C10 -178° | 0.31 |
| 4 | C1-C2-C3-C4 -68°; C2-C3-C4-C5 107°; C4-C5-C6-O7 -13°; C5-C6-C8-C9 172°; C6-C8-C9-C10 -73° | 0.32 |
| 5 | C1-C2-C3-C4 -179°; C2-C3-C4-C5 -134°; C4-C5-C6-O7 -16°; C5-C6-C8-C9 174°; C6-C8-C9-C10 -73° | 0.62 |